Distorted molecules, computed positions (Å) and forces (eV/Å, ±0.009). Atoms in the order of the SMILES, hydrogens last

## C#C[C@H]1C=C(CO)C1

Energy above the relaxed shape: 3.33 eV

atom x y z Fx Fy Fz
C1 -1.13 -3.08 -0.91 4.31 8.41 7.62
C2 -0.61 -2.08 0.00 -9.79 -19.06 -16.89
C3 -0.17 -1.23 0.75 4.93 9.33 8.56
C4 1.06 -0.48 0.27 0.44 0.67 0.12
C5 0.46 0.71 0.25 0.00 -0.07 0.01
C6 0.89 2.09 -0.11 -0.01 0.01 -0.05
O7 0.08 2.66 -1.12 -0.01 0.02 0.03
C8 -0.88 0.17 0.70 0.02 0.76 0.20
H9 -1.50 -3.82 -1.57 -0.06 -0.11 -0.07
H10 -0.09 -1.62 1.76 0.18 0.30 0.50
H11 2.06 -0.82 0.03 -0.04 -0.08 0.00
H12 0.79 2.76 0.75 0.00 -0.02 0.01
H13 1.95 2.08 -0.40 0.00 0.00 0.00
H14 0.11 2.07 -1.88 0.00 -0.02 -0.03
H15 -1.68 0.23 -0.03 0.01 -0.10 -0.02
H16 -1.24 0.53 1.67 0.02 -0.03 0.02

Bond to hydrogen, length, relaxed length, force on H away from its neighbour:
C1–H9 1.06 1.06 0.14
C3–H10 1.09 1.09 0.37
C4–H11 1.08 1.08 -0.01
C6–H12 1.09 1.09 0.00
C6–H13 1.10 1.10 0.00
O7–H14 0.96 0.96 0.04
C8–H15 1.08 1.08 0.00
C8–H16 1.10 1.10 0.00

## COP(=O)(OC)[C@H]1C[C@@H](OC(C)=O)CO1

Energy above the relaxed shape: 7.04 eV

atom x y z Fx Fy Fz
C1 -2.85 1.65 -2.40 8.41 -12.11 9.88
O2 -1.35 1.70 -2.35 -2.05 1.59 -2.21
P3 -0.55 1.49 -1.08 3.42 0.27 1.58
O4 -1.10 1.75 0.29 0.27 -0.24 -2.23
O5 0.83 2.37 -1.46 -1.77 -1.92 0.87
C6 0.81 3.76 -1.25 2.33 1.58 -3.89
C7 0.09 -0.27 -1.31 -2.83 4.25 -8.50
C8 0.84 -0.54 -0.25 12.13 -5.52 8.60
C9 0.33 -1.83 0.49 -2.73 2.51 -3.34
O10 0.33 -1.94 1.85 2.21 0.01 0.52
C11 1.57 -2.37 2.34 -2.38 -0.42 2.68
C12 1.41 -2.51 3.89 3.98 -0.53 -1.51
O13 2.54 -2.68 1.72 -0.41 0.50 -0.54
C14 -1.05 -1.59 -0.04 -2.06 3.42 4.91
O15 -1.11 -1.06 -1.28 1.56 0.45 -1.49
H16 -2.89 0.45 -2.42 -1.10 2.83 -0.15
H17 -3.07 1.96 -1.48 -1.97 1.47 3.26
H18 -3.17 2.03 -3.11 -5.13 6.84 -12.02
H19 0.12 4.27 -2.04 1.60 -0.75 1.21
H20 1.96 4.13 -1.28 -2.67 -0.72 -0.48
H21 0.50 4.06 -0.34 -1.28 0.43 3.04
H22 0.75 -0.41 -2.37 -2.37 0.55 2.70
H23 2.07 -0.90 -0.52 -3.28 1.10 0.12
H24 1.18 -0.01 0.66 -1.28 1.45 -1.02
H25 0.55 -2.69 0.00 1.98 -2.67 -0.89
H26 1.26 -1.57 4.36 0.36 1.07 0.13
H27 0.63 -3.09 4.28 -1.08 -1.27 -0.26
H28 2.45 -2.97 4.12 -1.95 0.85 0.37
H29 -1.54 -0.85 0.75 0.83 -0.94 -1.32
H30 -1.64 -2.37 0.00 -2.72 -4.08 -0.01

Bond to hydrogen, length, relaxed length, force on H away from its neighbour:
C1–H16 1.20 1.08 -2.79
C1–H17 1.00 1.10 3.91
C1–H18 0.87 1.09 14.74
C6–H19 1.17 1.09 -2.09
C6–H20 1.21 1.09 -2.75
C6–H21 1.01 1.09 3.27
C7–H22 1.26 1.09 -3.58
C8–H23 1.31 1.09 -3.41
C8–H24 1.11 1.08 -0.54
C9–H25 1.01 1.09 3.12
C12–H26 1.06 1.09 0.95
C12–H27 1.05 1.09 1.41
C12–H28 1.16 1.08 -2.01
C14–H29 1.19 1.09 -1.81
C14–H30 0.98 1.08 4.89